Distorted molecules: calculated positions (Å) and forces (eV/Å, ±0.009); atoms in the order of the SMILES, hydrogens last

O=[N+]([O-])/C=C(\O)CCCO

Energy above the relaxed shape: 3.780 eV

Positions:
O1 -2.795 1.628 0.994
N2 -2.665 1.135 -0.139
O3 -3.545 1.208 -0.982
C4 -1.748 0.107 -0.403
C5 -0.798 -0.308 0.724
O6 -0.608 0.427 1.796
C7 0.221 -1.164 0.518
C8 1.574 -0.610 0.466
C9 1.879 0.517 -0.549
O10 1.578 -0.188 -1.830
H11 -1.816 -0.488 -1.384
H12 -1.309 1.142 1.875
H13 0.106 -1.757 -0.297
H14 0.218 -1.905 1.290
H15 1.856 -0.170 1.523
H16 2.209 -1.616 0.333
H17 2.872 0.660 -0.610
H18 1.284 1.157 -0.431
H19 1.721 0.431 -2.643

Forces:
O1 0.990 0.873 0.258
N2 -1.755 -2.768 0.011
O3 -0.396 1.333 -0.862
C4 3.993 -2.333 2.959
C5 -5.998 6.367 -3.872
O6 -1.250 0.924 1.023
C7 2.275 -3.562 0.508
C8 4.097 -0.001 2.360
C9 4.411 -13.183 -2.909
O10 0.198 2.083 -1.869
H11 -0.004 1.333 1.929
H12 0.380 -0.928 -0.480
H13 -0.745 -1.372 -2.829
H14 0.084 -0.424 1.028
H15 -0.424 -0.923 -1.900
H16 -0.670 2.683 -0.003
H17 3.165 1.394 0.493
H18 -7.992 10.017 1.670
H19 -0.358 -1.515 2.484

CC(C)/C=C/[C@@H]1CO1

Energy above the relaxed shape: 0.342 eV

Positions:
C1 0.486 -1.236 2.177
C2 0.794 -0.964 0.706
C3 2.225 -0.452 0.549
C4 -0.175 -0.071 0.097
C5 -1.009 -0.212 -0.870
C6 -1.945 0.795 -1.417
C7 -1.468 1.953 -2.182
O8 -1.909 2.093 -0.830
H9 -0.522 -1.628 2.303
H10 1.192 -1.954 2.594
H11 0.563 -0.314 2.755
H12 0.694 -1.899 0.147
H13 2.938 -1.169 0.956
H14 2.469 -0.278 -0.498
H15 2.350 0.489 1.086
H16 -0.196 1.011 0.603
H17 -1.030 -1.189 -1.343
H18 -2.949 0.443 -1.633
H19 -2.109 2.416 -2.921
H20 -0.400 2.067 -2.322

Forces:
C1 -0.079 0.069 -0.037
C2 0.561 -1.366 -0.081
C3 -0.074 0.064 -0.027
C4 0.918 4.996 3.425
C5 -1.496 -1.369 -2.266
C6 0.070 0.121 0.148
C7 0.032 -0.018 0.044
O8 -0.019 0.012 -0.019
H9 0.001 -0.006 0.002
H10 0.003 0.010 -0.032
H11 -0.008 0.024 0.000
H12 0.254 -0.301 0.133
H13 -0.033 -0.003 0.002
H14 0.007 0.001 -0.010
H15 -0.011 0.019 -0.005
H16 0.066 -2.151 -0.997
H17 -0.235 -0.064 -0.292
H18 0.048 -0.030 0.023
H19 -0.002 -0.015 -0.006
H20 -0.001 0.005 -0.003

C#CCC(=S)CCl

Energy above the relaxed shape: 1.005 eV

Positions:
C1 -1.377 -1.934 0.689
C2 -1.021 -0.786 0.759
C3 -0.555 0.598 0.827
C4 0.810 0.771 0.197
S5 2.028 1.513 0.959
C6 0.801 0.146 -1.099
Cl7 -0.234 0.833 -2.309
H8 -1.708 -2.942 0.634
H9 -0.512 0.941 1.858
H10 -1.259 1.235 0.284
H11 0.862 -0.883 -1.150
H12 1.972 0.455 -1.571

Forces:
C1 -0.037 -0.075 0.010
C2 -0.005 0.073 0.060
C3 -0.156 0.302 0.728
C4 -1.462 0.113 1.760
S5 -0.043 -0.166 -0.384
C6 6.646 2.666 -3.586
Cl7 -1.086 0.160 -0.209
H8 0.012 0.028 0.002
H9 -0.141 -0.002 0.049
H10 0.006 0.008 0.011
H11 -0.669 -2.122 0.289
H12 -3.066 -0.985 1.268

COC(CC#N)(C[N+](=O)[O-])OC

Energy above the relaxed shape: 6.601 eV

Positions:
C1 2.105 0.626 1.252
O2 1.236 0.540 -0.078
C3 0.029 0.219 0.064
C4 -0.848 1.035 1.090
C5 -0.677 2.434 0.634
N6 -0.394 3.563 0.402
C7 -0.512 0.256 -1.461
N8 -1.959 -0.102 -1.707
O9 -2.771 0.433 -1.317
O10 -1.841 -1.328 -2.241
O11 -0.244 -1.029 0.634
C12 0.624 -2.166 -0.064
H13 3.044 0.478 0.913
H14 1.797 1.406 1.580
H15 1.847 -0.241 1.848
H16 -1.920 0.836 0.764
H17 -0.367 0.899 1.995
H18 0.223 -0.304 -2.102
H19 -0.546 1.384 -1.697
H20 1.539 -2.104 -0.032
H21 0.237 -3.258 0.591
H22 0.082 -2.290 -0.887

Forces:
C1 -1.357 -9.833 -5.326
O2 6.729 1.202 1.236
C3 -6.611 -2.090 -0.148
C4 -1.070 1.935 -5.378
C5 1.061 3.114 0.573
N6 -0.873 -2.864 0.323
C7 0.964 3.748 0.171
N8 18.113 -14.043 -6.523
O9 -15.349 9.391 6.172
O10 -2.349 2.429 0.593
O11 2.731 -2.991 -0.737
C12 -11.757 -2.631 6.099
H13 2.911 0.394 -0.994
H14 -2.698 9.686 4.417
H15 -0.288 0.003 0.186
H16 1.231 -0.427 1.813
H17 -0.263 -0.465 2.192
H18 -1.281 0.653 0.638
H19 0.668 -1.526 0.062
H20 9.234 1.304 0.208
H21 1.396 3.456 -1.622
H22 -1.142 -0.444 -3.953